Computed positions (nm), a relaxed molecule. Atoms in the order of the SMILES, hydrogens last

Positions:
C1 0.0496 -0.3275 -0.1549
C2 0.1464 -0.2492 -0.1079
C3 0.1212 -0.1355 -0.0149
Cl4 0.2093 -0.1682 0.1399
C5 0.1669 -0.0024 -0.0721
C6 0.1370 0.1179 0.0177
C7 -0.0098 0.1320 0.0475
C8 -0.0617 0.0943 0.1713
C9 -0.1982 0.1029 0.1969
C10 -0.2849 0.1492 0.0985
C11 -0.2342 0.1872 -0.0254
C12 -0.0978 0.1785 -0.0504
H13 0.0708 -0.4074 -0.2243
H14 -0.0534 -0.3136 -0.1246
H15 0.2495 -0.2643 -0.1379
H16 0.0161 -0.1315 0.0127
H17 0.1152 0.0099 -0.1677
H18 0.2739 -0.0077 -0.0931
H19 0.1730 0.2079 -0.0326
H20 0.1928 0.1083 0.1107
H21 0.0054 0.0575 0.2478
H22 -0.2367 0.0734 0.2935
H23 -0.3909 0.1561 0.1182
H24 -0.3008 0.2238 -0.1022
H25 -0.0589 0.2085 -0.1469

Bonds of each atom but hydrogen, with their lengths:
C1: C2 0.1331, H13 0.1079, H14 0.1083
C2: C1 0.1331, C3 0.1490, H15 0.1084
C3: C2 0.1490, Cl4 0.1811, C5 0.1519, H16 0.1087
Cl4: C3 0.1811
C5: C3 0.1519, C6 0.1531, H17 0.1094, H18 0.1092
C6: C5 0.1531, C7 0.1505, H19 0.1092, H20 0.1089
C7: C6 0.1505, C8 0.1394, C12 0.1396
C8: C7 0.1394, C9 0.1391, H21 0.1082
C9: C8 0.1391, C10 0.1391, H22 0.1081
C10: C9 0.1391, C11 0.1392, H23 0.1080
C11: C10 0.1392, C12 0.1389, H24 0.1080
C12: C7 0.1396, C11 0.1389, H25 0.1083

Double bond: C1=C2
Aromatic bonds: C7:C8, C7:C12, C8:C9, C9:C10, C10:C11, C11:C12

SMILES: C=C[C@@H](Cl)CCc1ccccc1